**Conformers (calculated, isolated molecules, atoms numbered as in the SMILES, hydrogens last, from a machine-learned potential, ±0.4 kJ/mol)**

O=C=C(O)Cc1ccco1:

conformer	shape	ΔE (kJ/mol)
1	C2-C3-O4-H11 -120°; C2-C3-C5-C6 109°; C3-C5-C6-C7 -127°	0.0
2	C2-C3-O4-H11 113°; C2-C3-C5-C6 -117°; C3-C5-C6-C7 -98°	0.2
3	C2-C3-O4-H11 116°; C2-C3-C5-C6 -116°; C3-C5-C6-C7 27°	1.1
4	C2-C3-O4-H11 104°; C2-C3-C5-C6 112°; C3-C5-C6-C7 -3°	5.9

O=C=C(S)CO:

conformer	shape	ΔE (kJ/mol)
1	C2-C3-S4-H7 -92°; C2-C3-C5-O6 111°; C3-C5-O6-H10 67°	0.0
2	C2-C3-S4-H7 -103°; C2-C3-C5-O6 -110°; C3-C5-O6-H10 -58°	0.3
3	C2-C3-S4-H7 104°; C2-C3-C5-O6 -111°; C3-C5-O6-H10 63°	0.9
4	C2-C3-S4-H7 100°; C2-C3-C5-O6 -105°; C3-C5-O6-H10 -164°	3.4
5	C2-C3-S4-H7 -95°; C2-C3-C5-O6 -111°; C3-C5-O6-H10 56°	3.8

O=C=C(S)CS:

conformer	shape	ΔE (kJ/mol)
1	C2-C3-S4-H7 103°; C2-C3-C5-S6 -112°; C3-C5-S6-H10 67°	0.0
2	C2-C3-S4-H7 96°; C2-C3-C5-S6 -112°; C3-C5-S6-H10 -69°	0.3
3	C2-C3-S4-H7 -101°; C2-C3-C5-S6 -111°; C3-C5-S6-H10 -60°	2.1
4	C2-C3-S4-H7 100°; C2-C3-C5-S6 -103°; C3-C5-S6-H10 -162°	4.6

O=C=C(S)C[N+](=O)[O-]:

conformer	shape	ΔE (kJ/mol)
1	C2-C3-S4-H9 96°; C2-C3-C5-N6 -105°; C3-C5-N6-O7 -168°	0.0
2	C2-C3-S4-H9 -101°; C2-C3-C5-N6 96°; C3-C5-N6-O7 -95°	4.8

O=C=C(S)Cc1ccc(F)cc1:

conformer	shape	ΔE (kJ/mol)
1	C2-C3-S4-H13 -101°; C2-C3-C5-C6 114°; C3-C5-C6-C7 -74°	0.0
2	C2-C3-S4-H13 101°; C2-C3-C5-C6 -114°; C3-C5-C6-C7 -96°	0.1
3	C2-C3-S4-H13 -98°; C2-C3-C5-C6 -115°; C3-C5-C6-C7 70°	3.1

O=C=C(S)Cc1ccc([N+](=O)[O-])cc1:

conformer	shape	ΔE (kJ/mol)
1	C2-C3-S4-H15 100°; C2-C3-C5-C6 -115°; C3-C5-C6-C7 -105°; C8-C9-N10-O11 1°	0.0
2	C2-C3-S4-H15 -102°; C2-C3-C5-C6 119°; C3-C5-C6-C7 136°; C8-C9-N10-O11 -179°	0.2
3	C2-C3-S4-H15 99°; C2-C3-C5-C6 114°; C3-C5-C6-C7 103°; C8-C9-N10-O11 -179°	2.5